## Conformers (calculated, isolated molecules, atoms numbered as in the SMILES, hydrogens last, ±0.1 kcal/mol)

### Cc1cccc(C[C@]23NOC[C@H]2C[C@H](C(F)F)CSC[C@H]3CN)n1

{"conformer": "1", "shape": "C5-C6-C7-C8 126°; C6-C7-C8-N9 -165°; C13-C14-C15-F16 171°; C20-C21-C22-N23 57°; C21-C22-N23-H48 -169°", "delta_e_kcal_per_mol": 0.00}
{"conformer": "2", "shape": "C5-C6-C7-C8 86°; C6-C7-C8-N9 168°; C13-C14-C15-F16 -58°; C20-C21-C22-N23 64°; C21-C22-N23-H48 -82°", "delta_e_kcal_per_mol": 1.39}
{"conformer": "3", "shape": "C5-C6-C7-C8 -123°; C6-C7-C8-N9 -69°; C13-C14-C15-F16 57°; C20-C21-C22-N23 -156°; C21-C22-N23-H48 164°; hydrogen bond N9-H···N24 2.09 Å", "delta_e_kcal_per_mol": 1.80}
{"conformer": "4", "shape": "C5-C6-C7-C8 176°; C6-C7-C8-N9 179°; C13-C14-C15-F16 -58°; C20-C21-C22-N23 -163°; C21-C22-N23-H48 58°", "delta_e_kcal_per_mol": 2.16}
{"conformer": "5", "shape": "C5-C6-C7-C8 -94°; C6-C7-C8-N9 59°; C13-C14-C15-F16 176°; C20-C21-C22-N23 70°; C21-C22-N23-H48 -100°", "delta_e_kcal_per_mol": 2.53}

### Cc1cccc(C[C@]23NOC[C@H]2C[C@H](C(F)F)CSC[C@@H]3CN)n1

{"conformer": "1", "shape": "C5-C6-C7-C8 -106°; C6-C7-C8-N9 101°; C13-C14-C15-F16 173°; C20-C21-C22-N23 166°; C21-C22-N23-H48 -171°", "delta_e_kcal_per_mol": 0.00}
{"conformer": "2", "shape": "C5-C6-C7-C8 -99°; C6-C7-C8-N9 44°; C13-C14-C15-F16 62°; C20-C21-C22-N23 -72°; C21-C22-N23-H48 158°", "delta_e_kcal_per_mol": 0.26}
{"conformer": "3", "shape": "C5-C6-C7-C8 -84°; C6-C7-C8-N9 175°; C13-C14-C15-F16 175°; C20-C21-C22-N23 66°; C21-C22-N23-H48 71°", "delta_e_kcal_per_mol": 0.40}
{"conformer": "4", "shape": "C5-C6-C7-C8 116°; C6-C7-C8-N9 180°; C13-C14-C15-F16 172°; C20-C21-C22-N23 71°; C21-C22-N23-H48 -60°", "delta_e_kcal_per_mol": 0.63}
{"conformer": "5", "shape": "C5-C6-C7-C8 -84°; C6-C7-C8-N9 176°; C13-C14-C15-F16 -63°; C20-C21-C22-N23 74°; C21-C22-N23-H48 173°", "delta_e_kcal_per_mol": 1.59}

### Cc1cccc(C[C@H]2CCOO2)c1P(C)C

{"conformer": "1", "shape": "C5-C6-C7-C8 -102°; C6-C7-C8-C9 61°; C6-C13-P14-C15 140°", "delta_e_kcal_per_mol": 0.00}
{"conformer": "2", "shape": "C5-C6-C7-C8 -79°; C6-C7-C8-C9 -45°; C6-C13-P14-C15 -142°", "delta_e_kcal_per_mol": 0.31}
{"conformer": "3", "shape": "C5-C6-C7-C8 -70°; C6-C7-C8-C9 -38°; C6-C13-P14-C15 -52°", "delta_e_kcal_per_mol": 0.93}
{"conformer": "4", "shape": "C5-C6-C7-C8 -100°; C6-C7-C8-C9 69°; C6-C13-P14-C15 7°", "delta_e_kcal_per_mol": 1.34}

### Cc1cccc(CCCc2cccc3cnncc23)c1

{"conformer": "1", "shape": "C5-C6-C7-C8 -57°; C6-C7-C8-C9 -57°; C7-C8-C9-C10 -59°; C8-C9-C10-C11 -61°", "delta_e_kcal_per_mol": 0.00}
{"conformer": "2", "shape": "C5-C6-C7-C8 70°; C6-C7-C8-C9 63°; C7-C8-C9-C10 -170°; C8-C9-C10-C11 -101°", "delta_e_kcal_per_mol": 0.42}
{"conformer": "3", "shape": "C5-C6-C7-C8 -55°; C6-C7-C8-C9 -60°; C7-C8-C9-C10 -62°; C8-C9-C10-C11 105°", "delta_e_kcal_per_mol": 0.86}
{"conformer": "4", "shape": "C5-C6-C7-C8 -123°; C6-C7-C8-C9 61°; C7-C8-C9-C10 63°; C8-C9-C10-C11 -105°", "delta_e_kcal_per_mol": 0.90}

### Cc1cccc(CCc2nc3cnccc3c3ncccc23)c1

{"conformer": "1", "shape": "C5-C6-C7-C8 -87°; C6-C7-C8-C9 -63°; C7-C8-C9-N10 -83°", "delta_e_kcal_per_mol": 0.00}
{"conformer": "2", "shape": "C5-C6-C7-C8 92°; C6-C7-C8-C9 -65°; C7-C8-C9-N10 -84°", "delta_e_kcal_per_mol": 0.55}
{"conformer": "3", "shape": "C5-C6-C7-C8 91°; C6-C7-C8-C9 -63°; C7-C8-C9-N10 -83°", "delta_e_kcal_per_mol": 0.57}
{"conformer": "4", "shape": "C5-C6-C7-C8 -90°; C6-C7-C8-C9 180°; C7-C8-C9-N10 -1°", "delta_e_kcal_per_mol": 2.12}
{"conformer": "5", "shape": "C5-C6-C7-C8 81°; C6-C7-C8-C9 180°; C7-C8-C9-N10 96°", "delta_e_kcal_per_mol": 2.21}

### Cc1cccc(CN)c1OC(F)(F)F

{"conformer": "1", "shape": "C5-C6-C7-N8 107°; C6-C7-N8-H23 -54°; C6-C9-O10-C11 -97°; C9-O10-C11-F12 55°", "delta_e_kcal_per_mol": 0.00}
{"conformer": "2", "shape": "C5-C6-C7-N8 30°; C6-C7-N8-H23 69°; C6-C9-O10-C11 -91°; C9-O10-C11-F12 60°", "delta_e_kcal_per_mol": 0.00}
{"conformer": "3", "shape": "C5-C6-C7-N8 -58°; C6-C7-N8-H23 176°; C6-C9-O10-C11 -91°; C9-O10-C11-F12 61°", "delta_e_kcal_per_mol": 0.29}
{"conformer": "4", "shape": "C5-C6-C7-N8 -71°; C6-C7-N8-H23 -60°; C6-C9-O10-C11 -93°; C9-O10-C11-F12 -57°", "delta_e_kcal_per_mol": 0.34}
{"conformer": "5", "shape": "C5-C6-C7-N8 93°; C6-C7-N8-H23 179°; C6-C9-O10-C11 -95°; C9-O10-C11-F12 -60°", "delta_e_kcal_per_mol": 1.74}